Conformers (computed, gas phase, atoms numbered as in the SMILES, hydrogens last, ±0.4 kJ/mol)

**C=C(/C=C\C(C)=O)c1ccc([N+](=O)[O-])cc1**

conformer: shape | energy above the lowest (kJ/mol)
1: C1-C2-C3-C4 49°; C3-C4-C5-C6 40°; C1-C2-C8-C9 30°; C10-C11-N12-O13 179° | 0.0
2: C1-C2-C3-C4 -158°; C3-C4-C5-C6 51°; C1-C2-C8-C9 -136°; C10-C11-N12-O13 1° | 0.1
3: C1-C2-C3-C4 -75°; C3-C4-C5-C6 151°; C1-C2-C8-C9 144°; C10-C11-N12-O13 0° | 2.0
4: C1-C2-C3-C4 55°; C3-C4-C5-C6 37°; C1-C2-C8-C9 -35°; C10-C11-N12-O13 -178° | 6.0

**C=C(/C=C\C(C)=O)c1ccccc1**

1: C1-C2-C3-C4 50°; C3-C4-C5-C6 37°; C1-C2-C8-C9 29° | 0.0
2: C1-C2-C3-C4 157°; C3-C4-C5-C6 -48°; C1-C2-C8-C9 -42° | 0.2

**C=C(/C=C/C(C)C)C(C)(C)C**

1: C1-C2-C3-C4 42°; C3-C4-C5-C6 -117°; C1-C2-C8-C9 -4° | 0.0
2: C1-C2-C3-C4 -42°; C3-C4-C5-C6 2°; C1-C2-C8-C9 125° | 1.1
3: C1-C2-C3-C4 43°; C3-C4-C5-C6 3°; C1-C2-C8-C9 -3° | 1.2
4: C1-C2-C3-C4 179°; C3-C4-C5-C6 121°; C1-C2-C8-C9 119° | 6.1